Conformers (computed, isolated molecules, atoms numbered as in the SMILES, hydrogens last, machine-learned potential, ±0.1 kcal/mol)

CC(=O)/C=C/C(C)=O:

conformer,shape,ΔE (kcal/mol)
1,C1-C2-C4-C5 1°; C4-C5-C6-C7 0°,0.00
2,C1-C2-C4-C5 178°; C4-C5-C6-C7 178°,0.83
3,C1-C2-C4-C5 0°; C4-C5-C6-C7 179°,1.18

16
CC(=O)/C=C/C(C)=O conformer 1, 0.00 kcal/mol
C -1.2506 2.2994 0.6877
C -1.6020 1.0890 -0.1351
O -2.6818 0.9764 -0.6811
C -0.6033 -0.0001 -0.2854
C 0.6063 -0.0002 0.2888
C 1.6007 -1.0940 0.1426
C 1.2521 -2.2938 -0.6970
O 2.6721 -0.9963 0.7079
H -2.0889 2.9876 0.6723
H -1.0320 2.0109 1.7155
H -0.3637 2.7897 0.2873
H -0.9348 -0.8220 -0.9070
H 0.9380 0.8202 0.9123
H 0.3833 -2.8052 -0.2833
H 1.0037 -1.9925 -1.7141
H 2.1010 -2.9690 -0.7112

16
CC(=O)/C=C/C(C)=O conformer 2, 0.83 kcal/mol
C -2.3970 1.4590 1.4418
C -0.9722 0.9929 1.3318
O -0.1378 1.2497 2.1749
C -0.6299 0.1940 0.1184
C 0.6170 -0.2327 -0.1011
C 0.9616 -1.0381 -1.3094
C 2.4067 -1.4236 -1.4595
O 0.1159 -1.3550 -2.1200
H -2.5420 1.9940 2.3741
H -2.6335 2.1094 0.5985
H -3.0738 0.6062 1.3872
H -1.4088 -0.0433 -0.5960
H 1.3952 0.0083 0.6130
H 3.0154 -0.5225 -1.5469
H 2.5378 -2.0455 -2.3386
H 2.7456 -1.9528 -0.5684

16
CC(=O)/C=C/C(C)=O conformer 3, 1.18 kcal/mol
C 0.4661 0.4593 2.5205
C -0.6088 1.1831 1.7514
O -1.3083 2.0266 2.2766
C -0.8181 0.8572 0.3189
C -0.1060 -0.0468 -0.3634
C -0.3760 -0.3134 -1.8091
C 0.5137 -1.3280 -2.4730
O -1.2610 0.2639 -2.4030
H 0.2698 -0.6126 2.5304
H 0.4832 0.8361 3.5376
H 1.4394 0.6133 2.0556
H -1.6065 1.4066 -0.1803
H 0.6891 -0.6100 0.1095
H 1.5521 -0.9991 -2.4157
H 0.2227 -1.4555 -3.5100
H 0.4485 -2.2806 -1.9460

CC(=O)/C=C\C(C)=O:

conformer,shape,ΔE (kcal/mol)
1,C1-C2-C4-C5 180°; C4-C5-C6-C7 82°,0.00
2,C1-C2-C4-C5 53°; C4-C5-C6-C7 52°,2.72

16
CC(=O)/C=C\C(C)=O conformer 1, 0.00 kcal/mol
C 1.5495 -1.7584 -1.3697
C 0.6030 -0.7235 -0.8279
O -0.5423 -0.6213 -1.2215
C 1.1361 0.1775 0.2261
C 0.3940 1.1381 0.7860
C -1.0265 1.4808 0.4269
C -2.1196 0.6529 1.0381
O -1.2346 2.4710 -0.2367
H 1.8810 -2.4128 -0.5627
H 2.4370 -1.2709 -1.7740
H 1.0600 -2.3410 -2.1428
H 2.1682 0.0490 0.5258
H 0.8375 1.7860 1.5333
H -1.9281 -0.4059 0.8858
H -2.1424 0.8451 2.1127
H -3.0730 0.9332 0.6005

16
CC(=O)/C=C\C(C)=O conformer 2, 2.72 kcal/mol
C 1.8205 -0.4920 0.2954
C 0.7942 -0.1734 1.3501
O 0.7061 -0.8141 2.3761
C -0.0709 1.0326 1.1642
C -0.8052 1.3318 0.0878
C -0.9266 0.5236 -1.1649
C -1.2928 -0.9324 -1.0497
O -0.8076 1.0738 -2.2391
H 1.4289 -0.3879 -0.7142
H 2.6314 0.2324 0.3925
H 2.2133 -1.4915 0.4557
H -0.0952 1.6937 2.0216
H -1.3651 2.2585 0.0708
H -2.3490 -0.9893 -0.7804
H -1.1398 -1.4252 -2.0050
H -0.7422 -1.4405 -0.2608

CC(=O)/C=C\OC(F)(F)F:

conformer,shape,ΔE (kcal/mol)
1,C1-C2-C4-C5 0°; C4-C5-O6-C7 180°; C5-O6-C7-F8 180°,0.00
2,C1-C2-C4-C5 -178°; C4-C5-O6-C7 180°; C5-O6-C7-F8 60°,2.01

15
CC(=O)/C=C\OC(F)(F)F conformer 1, 0.00 kcal/mol
C 1.2786 -0.6676 1.4728
C 1.2002 0.8274 1.3326
O 1.8499 1.5662 2.0471
C 0.3171 1.4426 0.3125
C -0.4824 0.8523 -0.5754
O -0.6014 -0.5169 -0.6686
C -1.4542 -0.9641 -1.6207
F -1.4486 -2.2780 -1.5766
F -2.6957 -0.5284 -1.4193
F -1.0900 -0.5693 -2.8386
H 1.9788 -0.9021 2.2678
H 0.2963 -1.0784 1.7020
H 1.6021 -1.1225 0.5378
H 0.3345 2.5226 0.2987
H -1.0852 1.4162 -1.2720

15
CC(=O)/C=C\OC(F)(F)F conformer 2, 2.01 kcal/mol
C -2.7280 0.5620 0.8153
C -1.5018 -0.0114 0.1524
O -1.5722 -0.8654 -0.7056
C -0.2103 0.5465 0.6223
C 1.0001 0.2237 0.1632
O 1.1861 -0.6950 -0.8311
C 2.4747 -0.9070 -1.1876
F 3.2054 -1.3573 -0.1680
F 2.4853 -1.8006 -2.1485
F 3.0602 0.2078 -1.6249
H -3.6153 0.0799 0.4195
H -2.6739 0.4141 1.8942
H -2.7772 1.6368 0.6363
H -0.2325 1.2892 1.4067
H 1.8995 0.6768 0.5559

CC(=O)/C=C/P(C)C:

conformer,shape,ΔE (kcal/mol)
1,C1-C2-C4-C5 -1°; C4-C5-P6-C7 23°,0.00
2,C1-C2-C4-C5 -180°; C4-C5-P6-C7 -24°,0.40
3,C1-C2-C4-C5 179°; C4-C5-P6-C7 130°,1.34
4,C1-C2-C4-C5 -1°; C4-C5-P6-C7 52°,3.46

19
CC(=O)/C=C/P(C)C conformer 1, 0.00 kcal/mol
C -2.1954 1.5218 -1.5837
C -1.9202 1.5286 -0.1003
O -2.7100 2.0210 0.6839
C -0.6700 0.9208 0.4080
C 0.2561 0.3334 -0.3653
P 1.8486 -0.3278 0.1722
C 1.5373 -0.6186 1.9530
C 1.6714 -2.0391 -0.4769
H -3.1456 2.0146 -1.7620
H -1.4051 2.0418 -2.1241
H -2.2378 0.4999 -1.9601
H -0.5572 0.9859 1.4832
H 0.0965 0.3037 -1.4398
H 1.5079 0.3295 2.4872
H 2.3664 -1.1998 2.3553
H 0.6044 -1.1572 2.1222
H 1.6383 -2.0109 -1.5653
H 0.7708 -2.5259 -0.1034
H 2.5437 -2.6217 -0.1840

19
CC(=O)/C=C/P(C)C conformer 2, 0.40 kcal/mol
C 1.9744 -0.5851 -2.7267
C 1.5260 0.4434 -1.7225
O 1.7320 1.6296 -1.8825
C 0.8089 -0.0794 -0.5275
C 0.3627 0.7503 0.4258
P -0.4176 0.2992 1.9842
C -1.0880 -1.3603 1.5916
C -1.9426 1.3156 1.8455
H 2.6363 -1.3072 -2.2475
H 2.4867 -0.1011 -3.5516
H 1.1106 -1.1383 -3.0979
H 0.6633 -1.1513 -0.4650
H 0.5664 1.8088 0.2805
H -0.2795 -2.0884 1.5487
H -1.7586 -1.6581 2.3967
H -1.6337 -1.3678 0.6475
H -2.5850 1.1073 2.6998
H -2.4889 1.1125 0.9248
H -1.6733 2.3703 1.8761

19
CC(=O)/C=C/P(C)C conformer 3, 1.34 kcal/mol
C -1.0779 3.2066 -1.4653
C -0.5317 2.3196 -0.3791
O -0.1950 2.7552 0.7025
C -0.4251 0.8669 -0.7093
C 0.0597 -0.0169 0.1697
P 0.2106 -1.7891 -0.2027
C 1.9614 -2.0198 0.3119
C -0.6061 -2.4486 1.3077
H -1.0865 4.2398 -1.1349
H -0.4697 3.1056 -2.3649
H -2.0887 2.8895 -1.7252
H -0.7517 0.5469 -1.6925
H 0.3744 0.3604 1.1415
H 2.1582 -1.5857 1.2929
H 2.6218 -1.5598 -0.4212
H 2.1818 -3.0865 0.3458
H -0.2156 -1.9880 2.2159
H -1.6787 -2.2717 1.2502
H -0.4411 -3.5247 1.3570

19
CC(=O)/C=C/P(C)C conformer 4, 3.46 kcal/mol
C -1.7568 1.0410 -2.4077
C -2.0056 0.5325 -1.0108
O -3.1316 0.4373 -0.5614
C -0.8494 0.1375 -0.1676
C 0.4297 0.1821 -0.5614
P 1.8833 -0.3016 0.4558
C 1.3435 -1.9747 0.9950
C 1.5146 0.6284 1.9982
H -1.1052 1.9139 -2.3879
H -2.7079 1.3024 -2.8594
H -1.2642 0.2759 -3.0074
H -1.1312 -0.2039 0.8224
H 0.6523 0.5299 -1.5645
H 1.3207 -2.6461 0.1381
H 2.0719 -2.3595 1.7084
H 0.3596 -1.9614 1.4637
H 2.2471 0.3452 2.7539
H 0.5142 0.4249 2.3801
H 1.6150 1.6963 1.8127

CC(=O)/C=C/c1ccc(C#N)cc1:

conformer,shape,ΔE (kcal/mol)
1,C1-C2-C4-C5 0°; C4-C5-C6-C7 0°,0.00
2,C1-C2-C4-C5 177°; C4-C5-C6-C7 -7°,0.17

CC(=O)/C=C\c1ccc(C#N)cc1:

conformer,shape,ΔE (kcal/mol)
1,C1-C2-C4-C5 168°; C4-C5-C6-C7 9°,0.00
2,C1-C2-C4-C5 -59°; C4-C5-C6-C7 146°,0.29